Acidities, calculated (gas phase, 298.15 K, ±0.02 eV)

CON1CCC(C#N)C1:

ion formed: atom; deprotonation enthalpy (eV)
CON1CC[C-](C#N)C1: C; 16.112

FC(F)(F)C1CCCN1:

FC(F)(F)C1CCC[N-]1: N; 16.411